# Conformers (computed, gas phase, atoms numbered as in the SMILES, hydrogens last, ±0.004 eV)

## C1C[C@@H]2CSCN[C@H]2CCN1

conformer: shape | energy above the lowest (eV)
1: C2 on C3 equatorial; C9 on C8 equatorial | 0.000
2: C2 on C3 equatorial; C9 on C8 equatorial | 0.019
3: C2 on C3 equatorial; C9 on C8 equatorial | 0.035
4: C2 on C3 equatorial; C9 on C8 equatorial | 0.182
5: differs in other angles | 0.226

## CSc1ccc(SC)s1

1: C1-S2-C3-C4 108°; C5-C6-S7-C8 105° | 0.000
2: C1-S2-C3-C4 101°; C5-C6-S7-C8 100° | 0.000
3: C1-S2-C3-C4 -101°; C5-C6-S7-C8 98° | 0.005

## N[C@@H](C=O)CCC(=O)O

1: H10-N1-C2-C3 74°; N1-C2-C3-O4 8°; N1-C2-C5-C6 64°; C2-C5-C6-C7 72°; C5-C6-C7-O8 3° | 0.000
2: H10-N1-C2-C3 137°; N1-C2-C3-O4 -5°; N1-C2-C5-C6 -54°; C2-C5-C6-C7 -80°; C5-C6-C7-O8 -8°; hydrogen bond N1-H···O4 2.17 Å | 0.036
3: H10-N1-C2-C3 -70°; N1-C2-C3-O4 -2°; N1-C2-C5-C6 53°; C2-C5-C6-C7 -82°; C5-C6-C7-O8 -25° | 0.039
4: H10-N1-C2-C3 38°; N1-C2-C3-O4 -13°; N1-C2-C5-C6 -46°; C2-C5-C6-C7 80°; C5-C6-C7-O8 28° | 0.049
5: H10-N1-C2-C3 -49°; N1-C2-C3-O4 6°; N1-C2-C5-C6 63°; C2-C5-C6-C7 -177°; C5-C6-C7-O8 -1° | 0.051

## C/C(=C/B(O)O)C(C)C

1: C2-C3-B4-O5 11°; C3-B4-O5-H14 180°; C3-B4-O6-H15 2°; C1-C2-C7-C8 79° | 0.000
2: C2-C3-B4-O5 34°; C3-B4-O5-H14 3°; C3-B4-O6-H15 -177°; C1-C2-C7-C8 77° | 0.041
3: C2-C3-B4-O5 -159°; C3-B4-O5-H14 4°; C3-B4-O6-H15 178°; C1-C2-C7-C8 107° | 0.116
4: C2-C3-B4-O5 41°; C3-B4-O5-H14 178°; C3-B4-O6-H15 5°; C1-C2-C7-C8 100° | 0.119

## CS(=O)(=O)c1cccc(C(N)=O)c1

1: C1-S2-C5-C6 -88°; C8-C9-C10-N11 -161°; C9-C10-N11-H20 19° | 0.000
2: C1-S2-C5-C6 -82°; C8-C9-C10-N11 173°; C9-C10-N11-H20 -176° | 0.025
3: C1-S2-C5-C6 99°; C8-C9-C10-N11 23°; C9-C10-N11-H20 22° | 0.040

## CP(C)[C@@H]1CC[C@]2(S)[C@@H](CCCC[C@@H]2/C=N/O)C1

1: C1-P2-C4-C5 -168°; C6-C7-S8-H30 -72°; C13-C14-C15-N16 110°; C15-N16-O17-H42 -180°; P2 on C4 equatorial; S8 on C7 axial; C14 on C7 equatorial; C10 on C9 axial | 0.000
2: C1-P2-C4-C5 80°; C6-C7-S8-H30 58°; C13-C14-C15-N16 111°; C15-N16-O17-H42 180°; P2 on C4 equatorial; S8 on C7 axial; C14 on C7 equatorial; C10 on C9 axial | 0.014
3: C1-P2-C4-C5 80°; C6-C7-S8-H30 88°; C13-C14-C15-N16 125°; C15-N16-O17-H42 179°; P2 on C4 equatorial; S8 on C7 axial; C14 on C7 equatorial; C10 on C9 axial | 0.033
4: C1-P2-C4-C5 79°; C6-C7-S8-H30 170°; C13-C14-C15-N16 110°; C15-N16-O17-H42 -179°; P2 on C4 equatorial; S8 on C7 axial; C14 on C7 equatorial; C10 on C9 axial | 0.049
5: C1-P2-C4-C5 -49°; C6-C7-S8-H30 88°; C13-C14-C15-N16 120°; C15-N16-O17-H42 180°; P2 on C4 equatorial; S8 on C7 axial; C14 on C7 equatorial; C10 on C9 axial | 0.072